# Computed vibrations (isolated molecules, harmonic)

## CC(C)[C@H]1CNC[C@H]2[C@H]1C[C@@](F)(NN)[C@H]2C(=O)Nc1ccccc1, C18H27FN4O

Harmonic vibrations (cm^-1): 19, 27, 33, 53, 85, 91, 105, 111, 135, 164, 169, 191, 216, 237, 243, 262, 286, 291, 302, 316, 333, 344, 348, 365, 382, 395, 413, 423, 440, 457, 500, 513, 521, 560, 588, 593, 624, 672, 690, 700, 704, 725, 766, 767, 783, 811, 845, 848, 853, 857, 890, 903, 913, 920, 921, 932, 941, 961, 966, 975, 984, 996, 1004, 1016, 1029, 1047, 1054, 1080, 1081, 1103, 1109, 1126, 1128, 1144, 1168, 1173, 1178, 1196, 1199, 1209, 1225, 1228, 1249, 1256, 1274, 1283, 1290, 1300, 1311, 1326, 1328, 1339, 1350, 1356, 1357, 1359, 1364, 1375, 1392, 1398, 1406, 1408, 1414, 1428, 1479, 1481, 1484, 1489, 1495, 1502, 1503, 1515, 1518, 1520, 1535, 1596, 1652, 1653, 1682, 1736, 2991, 3002, 3014, 3023, 3029, 3029, 3033, 3059, 3067, 3092, 3097, 3102, 3106, 3112, 3116, 3119, 3138, 3166, 3186, 3195, 3210, 3253, 3472, 3480, 3516, 3520, 3584
Zero-point energy: 1167 kJ/mol
Entropy at 298.15 K (vibrations below 60 cm^-1 counted as 60): 642.5 J/(mol K)
Rotational constants (GHz): 0.368, 0.148, 0.129

## COc1ccc(CC(=O)/N=C\C(C)=O)cc1, C12H13NO3

Harmonic vibrations (cm^-1): 19, 34, 52, 62, 94, 109, 128, 149, 164, 218, 237, 268, 274, 326, 358, 372, 410, 426, 471, 509, 534, 561, 581, 646, 677, 688, 726, 761, 793, 826, 847, 865, 868, 909, 940, 952, 982, 994, 1033, 1051, 1083, 1127, 1177, 1183, 1198, 1203, 1214, 1221, 1233, 1289, 1326, 1336, 1352, 1391, 1404, 1454, 1456, 1472, 1480, 1480, 1506, 1518, 1557, 1630, 1666, 1708, 1763, 1783, 3021, 3041, 3054, 3089, 3110, 3116, 3118, 3157, 3171, 3176, 3188, 3206, 3219
Zero-point energy: 603 kJ/mol
Entropy at 298.15 K (vibrations below 60 cm^-1 counted as 60): 529.5 J/(mol K)
Rotational constants (GHz): 0.903, 0.328, 0.282